Tautomeric equilibria (calculated, isolated molecules, 298.15 K, ±0.6 kcal/mol):

| tautomer A | tautomer B | ΔH (A to B) (kcal/mol) | ΔG (A to B) (kcal/mol) | B at equilibrium (%) |
| --- | --- | --- | --- | --- |
| CC(C)C=C(N)C(O)NCc1ccccc1 | CC(C)CC(N)C(=O)NCc1ccccc1 | -25.7 | -25.9 | >99 |
| CC(C)CC(N)=C(O)NCc1ccccc1 | CC(C)CC(N)C(=O)NCc1ccccc1 | -26.0 | -25.8 | >99 |
| CC(C)CC(N)C(O)=NCc1ccccc1 | CC(C)CC(N)C(=O)NCc1ccccc1 | -15.6 | -15.8 | >99 |
| CC(C)CC(=N)C(O)NCc1ccccc1 | CC(C)CC(N)C(=O)NCc1ccccc1 | -23.6 | -23.2 | >99 |
| CC(C)CN=C(O)C(CCN)C(=O)O | CC(C)CNC(=O)C(CCN)C(=O)O | -12.3 | -12.5 | >99 |
| CC(C)CNC(O)=C(CCN)C(=O)O | CC(C)CNC(=O)C(CCN)C(=O)O | -12.3 | -12.0 | >99 |
| CC(C)CNC(=O)C(CCN)=C(O)O | CC(C)CNC(=O)C(CCN)C(=O)O | -10.5 | -10.0 | >99 |
| CC(C)CNC(O)=C(CO)C(C)(C)C | CC(C)CNC(=O)C(CO)C(C)(C)C | -28.9 | -28.7 | >99 |
| CC(C)CN=C(O)C(CO)C(C)(C)C | CC(C)CNC(=O)C(CO)C(C)(C)C | -14.2 | -14.3 | >99 |